Calculated positions (Å) and forces (eV/Å, ±0.009), a distorted molecule. Atoms in the order of the SMILES, hydrogens last

# N#CC[C@H]1COC(=O)[C@@H]1C(=O)O

Energy above the relaxed shape: 1.085 eV

atom  x (Å)   y (Å)   z (Å)   Fx (eV/Å)  Fy (eV/Å)  Fz (eV/Å)
N1    -2.144  -0.104  2.522   -0.215     0.216      0.381
C2    -1.683  -0.760  1.695   0.641      -0.175     -0.787
C3    -1.070  -1.478  0.558   -3.610     0.786      -1.846
C4    -0.406  -0.515  -0.472  -0.740     0.688      0.530
C5    -1.384  0.599   -1.046  2.610      -1.450     -1.694
O6    -0.416  1.697   -1.391  -2.356     -0.260     -0.666
C7    0.696   1.632   -0.706  -0.604     -2.503     -0.328
O8    1.599   2.374   -0.874  1.917      1.641      0.178
C9    0.692   0.394   0.150   0.070      -1.336     -0.160
C10   2.011   -0.382  0.291   0.479      -1.442     0.536
O11   2.106   -1.579  0.518   -1.327     0.983      -0.341
O12   3.120   0.298   0.218   -0.412     5.164      -1.182
H13   -0.427  -2.211  0.912   1.388      -1.239     0.486
H14   -1.995  -2.026  0.040   2.016      0.987      0.916
H15   0.003   -1.139  -1.304  -0.172     0.645      0.708
H16   -2.030  0.973   -0.316  -1.099     0.558      1.045
H17   -1.920  0.247   -1.980  0.755      0.820      1.100
H18   0.448   0.797   1.133   -0.317     -0.464     0.362
H19   2.843   1.360   -0.059  0.973      -3.619     0.759